**Vibrations, computed (isolated molecules, harmonic)**

**CS[C@H](Br)Cc1ccc(Cl)cc1, C9H10BrClS**

Harmonic vibrations (cm^-1): 27, 42, 48, 88, 127, 153, 168, 205, 260, 277, 288, 375, 405, 415, 425, 520, 558, 643, 666, 720, 744, 798, 823, 840, 868, 932, 965, 980, 981, 984, 1036, 1065, 1119, 1121, 1164, 1197, 1198, 1235, 1276, 1313, 1337, 1356, 1368, 1439, 1472, 1483, 1490, 1532, 1623, 1648, 3039, 3048, 3092, 3106, 3141, 3153, 3170, 3187, 3212, 3214
Zero-point energy: 104.6 kcal/mol
Entropy at 298.15 K (vibrations below 60 cm^-1 counted as 60): 484.0 J/(mol K)
Rotational constants (GHz): 1.243, 0.225, 0.207

**CSC[C@H](Br)C(F)(F)F, C4H6BrF3S**

Harmonic vibrations (cm^-1): 31, 62, 79, 130, 163, 177, 210, 300, 315, 325, 421, 532, 565, 674, 685, 730, 798, 864, 900, 976, 1001, 1075, 1139, 1177, 1215, 1274, 1294, 1316, 1364, 1380, 1459, 1478, 1491, 3042, 3058, 3118, 3128, 3132, 3147
Zero-point energy: 63.2 kcal/mol
Entropy at 298.15 K (vibrations below 60 cm^-1 counted as 60): 434.4 J/(mol K)
Rotational constants (GHz): 1.094, 0.735, 0.511

**CSC[C@H](Br)C(F)F, C4H7BrF2S**

Harmonic vibrations (cm^-1): 48, 65, 96, 142, 161, 176, 210, 258, 314, 463, 536, 593, 705, 728, 774, 864, 972, 979, 1006, 1076, 1124, 1173, 1193, 1224, 1296, 1350, 1363, 1410, 1417, 1468, 1479, 1490, 3046, 3073, 3103, 3119, 3133, 3137, 3149
Zero-point energy: 68.5 kcal/mol
Entropy at 298.15 K (vibrations below 60 cm^-1 counted as 60): 422.7 J/(mol K)
Rotational constants (GHz): 1.507, 0.692, 0.556